## Calculated heats of reaction (gas phase, 298.15 K, ±0.8 kcal/mol)

reaction,type,reaction enthalpy (kcal/mol),ΔG (kcal/mol)
O=C1NC(S)C1c1ccc([N+](=O)[O-])cc1 + ClCl (chlorine) ⇌ O=C1NC(S)C1c1ccc([N+](=O)[O-])cc1Cl + Cl (hydrogen chloride),chlorination of the aromatic ring,-29.1,-28.2
O=C1NC(S)C1c1ccc([N+](=O)[O-])cc1 + ClCl (chlorine) ⇌ O=C1NC(S)C1(Cl)c1ccc([N+](=O)[O-])cc1 + Cl (hydrogen chloride),chlorination of a saturated carbon,-26.8,-26.0
O=C1NC(S)C1c1ccc([N+](=O)[O-])cc1 + ClCl (chlorine) ⇌ O=C1NC(S)(Cl)C1c1ccc([N+](=O)[O-])cc1 + Cl (hydrogen chloride),chlorination of a saturated carbon,-27.9,-27.1
O=C1NC(S)C1c1ccc([N+](=O)[O-])cc1 + 3 [H][H] (hydrogen) ⇌ Nc1ccc(C2C(=O)NC2S)cc1 + 2 O (water),reduction of the nitro group with hydrogen,-110.2,-107.1
O=C1NC([N+](=O)[O-])C1[SiH3] + ClCl (chlorine) ⇌ O=C1NC([N+](=O)[O-])C1([SiH3])Cl + Cl (hydrogen chloride),chlorination of a saturated carbon,-24.4,-23.9
O=C1NC([N+](=O)[O-])C1[SiH3] + ClCl (chlorine) ⇌ O=C1NC(Cl)([N+](=O)[O-])C1[SiH3] + Cl (hydrogen chloride),chlorination of a saturated carbon,-26.2,-25.4
O=C1NC([N+](=O)[O-])C1[SiH3] + 3 [H][H] (hydrogen) ⇌ NC1NC(=O)C1[SiH3] + 2 O (water),reduction of the nitro group with hydrogen,-109.3,-106.1